Calculated reaction enthalpies from bond strengths (gas phase, 298.15 K, bond dissociation enthalpies in kcal/mol, ±0.6 kcal/mol):

NCC(=O)C(=O)c1ccc(C(F)(F)F)cc1 + Cl → NCC(=O)C(=O)c1ccc(C(F)(F)F)c(Cl)c1 + [H][H]: ΔH 18.7 kcal/mol
  broken: C-H in NCC(=O)C(=O)c1ccc(C(F)(F)F)cc1 114.3, Cl-H in Cl 103.0
  formed: C-Cl in NCC(=O)C(=O)c1ccc(C(F)(F)F)c(Cl)c1 94.5, H-H in [H][H] 104.1

Nc1ccc(C(=O)C(=O)c2ccc(F)cc2)cc1 + [H][H] → O=C(C(=O)c1ccc(F)cc1)c1ccccc1 + N: ΔH -9.2 kcal/mol
  broken: C-N in Nc1ccc(C(=O)C(=O)c2ccc(F)cc2)cc1 106.7, H-H in [H][H] 104.1
  formed: C-H in O=C(C(=O)c1ccc(F)cc1)c1ccccc1 112.8, N-H in N 107.2